# Bond lengths and angles (calculated, isolated molecules, atoms numbered as in the SMILES, hydrogens last)

## O=C(/C=C(/O)[N+](=O)[O-])CF

| bond | length (Å) |
| --- | --- |
| O1=C2 | 1.208 |
| C2-C3 | 1.491 |
| C3=C4 | 1.331 |
| C4-O5 | 1.328 |
| C4-N6 | 1.475 |
| N6=O7 | 1.227 |
| N6-O8 | 1.214 |
| C2-C9 | 1.517 |
| C9-F10 | 1.379 |
| C3-H11 | 1.081 |
| O5-H12 | 0.971 |
| C9-H13 | 1.087 |
| C9-H14 | 1.089 |

| angle | value (degrees) |
| --- | --- |
| O1-C2-C3 | 120.6 |
| O1-C2-C9 | 118.8 |
| C3-C2-C9 | 120.2 |
| C2-C3-C4 | 127.8 |
| C3-C4-O5 | 125.5 |
| C3-C4-N6 | 121.7 |
| O5-C4-N6 | 112.8 |
| C4-N6-O7 | 115.6 |
| C4-N6-O8 | 118.6 |
| O7-N6-O8 | 125.8 |
| C2-C9-F10 | 112.2 |

## O=C(/C=C(\O)[N+](=O)[O-])CF

| bond | length (Å) |
| --- | --- |
| O1=C2 | 1.234 |
| C2-C3 | 1.447 |
| C3=C4 | 1.351 |
| C4-O5 | 1.301 |
| C4-N6 | 1.486 |
| N6=O7 | 1.221 |
| N6-O8 | 1.214 |
| C2-C9 | 1.509 |
| C9-F10 | 1.375 |
| C3-H11 | 1.074 |
| O5-H12 | 0.998 |
| C9-H13 | 1.089 |
| C9-H14 | 1.089 |

| angle | value (degrees) |
| --- | --- |
| O1-C2-C3 | 122.8 |
| O1-C2-C9 | 117.5 |
| C3-C2-C9 | 119.7 |
| C2-C3-C4 | 117.0 |
| C3-C4-O5 | 127.4 |
| C3-C4-N6 | 120.1 |
| O5-C4-N6 | 112.6 |
| C4-N6-O7 | 116.5 |
| C4-N6-O8 | 116.9 |
| O7-N6-O8 | 126.7 |
| C2-C9-F10 | 111.7 |

## N#C[C@@H]1[C@@H](Br)c2cnncc2[C@@H]1C(F)(F)F

| bond | length (Å) |
| --- | --- |
| N1#C2 | 1.155 |
| C2-C3 | 1.460 |
| C3-C4 | 1.545 |
| C4-Br5 | 1.935 |
| C4-C6 | 1.496 |
| C6:C7 | 1.390 |
| C7:N8 | 1.332 |
| N8:N9 | 1.334 |
| N9:C10 | 1.332 |
| C10:C11 | 1.390 |
| C11-C12 | 1.508 |
| C12-C13 | 1.520 |
| C13-F14 | 1.329 |
| C13-F15 | 1.336 |
| C13-F16 | 1.338 |
| C12-C3 | 1.556 |
| C11:C6 | 1.376 |
| C3-H17 | 1.091 |
| C4-H18 | 1.087 |
| C7-H19 | 1.081 |
| C10-H20 | 1.081 |
| C12-H21 | 1.089 |

| angle | value (degrees) |
| --- | --- |
| N1-C2-C3 | 178.2 |
| C2-C3-C4 | 112.8 |
| C2-C3-C12 | 116.9 |
| C4-C3-C12 | 105.4 |
| C3-C4-Br5 | 111.8 |
| C3-C4-C6 | 102.4 |
| Br5-C4-C6 | 113.6 |
| C4-C6-C7 | 131.1 |
| C4-C6-C11 | 111.0 |
| C7-C6-C11 | 117.9 |
| C6-C7-N8 | 122.0 |
| C7-N8-N9 | 120.2 |
| N8-N9-C10 | 120.2 |
| N9-C10-C11 | 122.1 |

## COCCC(=O)SCc1ccc([N+](=O)[O-])cc1

| bond | length (Å) |
| --- | --- |
| C1-O2 | 1.410 |
| O2-C3 | 1.408 |
| C3-C4 | 1.514 |
| C4-C5 | 1.513 |
| C5=O6 | 1.207 |
| C5-S7 | 1.769 |
| S7-C8 | 1.814 |
| C8-C9 | 1.500 |
| C9:C10 | 1.395 |
| C10:C11 | 1.389 |
| C11:C12 | 1.385 |
| C12-N13 | 1.467 |
| N13=O14 | 1.223 |
| N13-O15 | 1.222 |
| C12:C16 | 1.387 |
| C16:C17 | 1.386 |
| C17:C9 | 1.396 |
| C1-H18 | 1.085 |
| C1-H19 | 1.094 |
| C1-H20 | 1.094 |
| C3-H21 | 1.096 |
| C3-H22 | 1.095 |
| C4-H23 | 1.091 |
| C4-H24 | 1.089 |
| C8-H25 | 1.088 |
| C8-H26 | 1.088 |
| C10-H27 | 1.080 |
| C11-H28 | 1.078 |
| C16-H29 | 1.078 |
| C17-H30 | 1.082 |

| angle | value (degrees) |
| --- | --- |
| C1-O2-C3 | 111.7 |
| O2-C3-C4 | 107.4 |
| C3-C4-C5 | 109.9 |
| C4-C5-O6 | 123.0 |
| C4-C5-S7 | 113.5 |
| O6-C5-S7 | 123.5 |
| C5-S7-C8 | 99.4 |
| S7-C8-C9 | 112.0 |
| C8-C9-C10 | 120.5 |
| C8-C9-C17 | 120.1 |
| C10-C9-C17 | 119.4 |
| C9-C10-C11 | 120.5 |
| C10-C11-C12 | 118.6 |
| C11-C12-N13 | 118.9 |

## CO/C(CP(C)C)=N\Cc1ccc(OC)cc1

| bond | length (Å) |
| --- | --- |
| C1-O2 | 1.424 |
| O2-C3 | 1.361 |
| C3-C4 | 1.497 |
| C4-P5 | 1.860 |
| P5-C6 | 1.836 |
| P5-C7 | 1.832 |
| C3=N8 | 1.268 |
| N8-C9 | 1.456 |
| C9-C10 | 1.506 |
| C10:C11 | 1.398 |
| C11:C12 | 1.383 |
| C12:C13 | 1.396 |
| C13-O14 | 1.363 |
| O14-C15 | 1.412 |
| C13:C16 | 1.390 |
| C16:C17 | 1.397 |
| C17:C10 | 1.387 |
| C1-H18 | 1.090 |
| C1-H19 | 1.085 |
| C1-H20 | 1.089 |
| C4-H21 | 1.089 |
| C4-H22 | 1.090 |
| C6-H23 | 1.089 |
| C6-H24 | 1.091 |
| C6-H25 | 1.089 |
| C7-H26 | 1.090 |
| C7-H27 | 1.091 |
| C7-H28 | 1.089 |
| C9-H29 | 1.095 |
| C9-H30 | 1.093 |
| C11-H31 | 1.081 |
| C12-H32 | 1.081 |
| C15-H33 | 1.085 |
| C15-H34 | 1.092 |
| C15-H35 | 1.092 |
| C16-H36 | 1.079 |
| C17-H37 | 1.083 |

| angle | value (degrees) |
| --- | --- |
| C1-O2-C3 | 119.6 |
| O2-C3-C4 | 119.8 |
| O2-C3-N8 | 120.3 |
| C4-C3-N8 | 119.8 |
| C3-C4-P5 | 111.7 |
| C4-P5-C6 | 97.6 |
| C4-P5-C7 | 98.9 |
| C6-P5-C7 | 99.7 |
| C3-N8-C9 | 117.3 |
| N8-C9-C10 | 111.2 |
| C9-C10-C11 | 121.1 |
| C9-C10-C17 | 120.8 |
| C11-C10-C17 | 118.1 |
| C10-C11-C12 | 121.0 |

## CC(C)(C)COC(=O)OCS(C)(=O)=O

| bond | length (Å) |
| --- | --- |
| C1-C2 | 1.527 |
| C2-C3 | 1.527 |
| C2-C4 | 1.526 |
| C2-C5 | 1.523 |
| C5-O6 | 1.444 |
| O6-C7 | 1.317 |
| C7=O8 | 1.204 |
| C7-O9 | 1.344 |
| O9-C10 | 1.406 |
| C10-S11 | 1.818 |
| S11-C12 | 1.763 |
| S11=O13 | 1.434 |
| S11=O14 | 1.432 |
| C1-H15 | 1.091 |
| C1-H16 | 1.091 |
| C1-H17 | 1.090 |
| C3-H18 | 1.091 |
| C3-H19 | 1.090 |
| C3-H20 | 1.090 |
| C4-H21 | 1.090 |
| C4-H22 | 1.091 |
| C4-H23 | 1.089 |
| C5-H24 | 1.088 |
| C5-H25 | 1.089 |
| C10-H26 | 1.089 |
| C10-H27 | 1.085 |
| C12-H28 | 1.084 |
| C12-H29 | 1.086 |
| C12-H30 | 1.088 |

| angle | value (degrees) |
| --- | --- |
| C1-C2-C3 | 109.8 |
| C1-C2-C4 | 109.9 |
| C1-C2-C5 | 106.6 |
| C3-C2-C4 | 110.0 |
| C3-C2-C5 | 110.6 |
| C4-C2-C5 | 109.9 |
| C2-C5-O6 | 111.2 |
| C5-O6-C7 | 116.5 |
| O6-C7-O8 | 128.0 |
| O6-C7-O9 | 107.7 |
| O8-C7-O9 | 124.4 |
| C7-O9-C10 | 114.7 |
| O9-C10-S11 | 112.8 |
| C10-S11-C12 | 105.9 |